Bond lengths and angles (calculated, isolated molecules, atoms numbered as in the SMILES, hydrogens last)

Nc1ccc(-c2ccc(CCl)[nH]2)cc1:

bond,length (Å)
N1-C2,1.396
C2:C3,1.395
C3:C4,1.387
C4:C5,1.397
C5-C6,1.459
C6:C7,1.379
C7:C8,1.419
C8:C9,1.374
C9-C10,1.474
C10-Cl11,1.808
C9:N12,1.371
C5:C13,1.398
C13:C14,1.385
C14:C2,1.397
N12:C6,1.373

angle,value (degrees)
N1-C2-C3,120.8
N1-C2-C14,120.6
C3-C2-C14,118.5
C2-C3-C4,120.6
C3-C4-C5,121.3
C4-C5-C6,121.6
C4-C5-C13,117.8
C6-C5-C13,120.6
C5-C6-C7,131.0
C5-C6-N12,121.8
C7-C6-N12,107.2
C6-C7-C8,107.6
C7-C8-C9,107.5
C8-C9-C10,130.4

Nc1ccc(-c2ccc(CF)[nH]2)cc1:

bond,length (Å)
N1-C2,1.396
C2:C3,1.395
C3:C4,1.388
C4:C5,1.397
C5-C6,1.460
C6:C7,1.381
C7:C8,1.417
C8:C9,1.376
C9-C10,1.475
C10-F11,1.399
C9:N12,1.372
C5:C13,1.398
C13:C14,1.385
C14:C2,1.397
N12:C6,1.370

angle,value (degrees)
N1-C2-C3,120.8
N1-C2-C14,120.6
C3-C2-C14,118.5
C2-C3-C4,120.6
C3-C4-C5,121.3
C4-C5-C6,121.8
C4-C5-C13,117.7
C6-C5-C13,120.5
C5-C6-C7,130.8
C5-C6-N12,122.1
C7-C6-N12,107.1
C6-C7-C8,107.6
C7-C8-C9,107.6
C8-C9-C10,130.6

Nc1ccc(-c2ccc(OC(F)(F)F)[nH]2)cc1:

bond,length (Å)
N1-C2,1.396
C2:C3,1.395
C3:C4,1.387
C4:C5,1.397
C5-C6,1.460
C6:C7,1.379
C7:C8,1.423
C8:C9,1.365
C9-O10,1.377
O10-C11,1.354
C11-F12,1.333
C11-F13,1.327
C11-F14,1.319
C9:N15,1.363
C5:C16,1.398
C16:C17,1.385
C17:C2,1.397
N15:C6,1.376

angle,value (degrees)
N1-C2-C3,120.8
N1-C2-C17,120.7
C3-C2-C17,118.5
C2-C3-C4,120.6
C3-C4-C5,121.3
C4-C5-C6,121.6
C4-C5-C16,117.8
C6-C5-C16,120.6
C5-C6-C7,131.3
C5-C6-N15,121.6
C7-C6-N15,107.1
C6-C7-C8,108.4
C7-C8-C9,105.9
C8-C9-O10,131.0